Reaction enthalpies from bond strengths (computed, gas phase, 298.15 K, bond dissociation enthalpies in kJ/mol, ±2 kJ/mol):

CC(=O)CC(C)(C)C(=O)O + N -> CN + CC(=O)CC(C)C(=O)O
Broken: C-C in CC(=O)CC(C)(C)C(=O)O 336.2, N-H in N 448.6
Formed: C-N in CN 352.4, C-H in CC(=O)CC(C)C(=O)O 382.8
ΔH = 784.8 - 735.2 = 49.6 kJ/mol

CC(=O)CC(C)(C)C(C)(C)C + F -> CC(=O)F + CC(C)(C)C(C)(C)C
Broken: C-C in CC(=O)CC(C)(C)C(C)(C)C 341.1, F-H in F 570.3
Formed: C-F in CC(=O)F 509.2, C-H in CC(C)(C)C(C)(C)C 424.5
ΔH = 911.4 - 933.7 = -22.3 kJ/mol